**Electron affinities of radicals, computed (isolated molecules, 298.15 K, ±2 kJ/mol)**

radical: anion | electron affinity (kJ/mol)
CC[N]C(=O)NCC: CC[N-]C(=O)NCC | 225
[C]#CC1CCC(SC)CC1: [C-]#CC1CCC(SC)CC1 | 301
COC[N]c1cccc(-c2ccccc2)c1: COC[N-]c1cccc(-c2ccccc2)c1 | 195
[CH2]C(=O)NCC(C)CF: [CH2-]C(=O)NCC(C)CF | 166
CC(=O)[N]CC(C)CF: CC(=O)[N-]CC(C)CF | 275
[O]CCc1cc[nH]c(=O)c1: O=c1cc(CC[O-])cc[nH]1 | 231
O=C1C=C(CCO)C=C[N]1: O=c1cc(CCO)cc[n-]1 | 281
[O]C(=O)C1CCC(Br)CC1: O=C([O-])C1CCC(Br)CC1 | 351
O=C(O)[C]1CCC(Br)CC1: O=C(O)[C-]1CCC(Br)CC1 | 181